# Bond strengths of NC(=O)COC(=O)NCC(F)(F)F, computed (gas phase, 298.15 K, from a machine-learned potential, ±2 kJ/mol)

bond	radicals formed	bond dissociation enthalpy (kJ/mol)
C-F	NC(=O)COC(=O)NC[C](F)F + [F] (fluorine atom)	535.5
N-H	[NH]C(=O)COC(=O)NCC(F)(F)F + [H] (hydrogen atom)	473.6
N-H	NC(=O)COC(=O)[N]CC(F)(F)F + [H] (hydrogen atom)	459.8
C-N	NC(=O)CO[C]=O + [NH]CC(F)(F)F	431.0
C-N	[NH2] (amino radical) + O=[C]COC(=O)NCC(F)(F)F	418.9
C-O	NC(=O)C[O] + O=[C]NCC(F)(F)F	412.6
C-N	[NH]C(=O)OCC(N)=O + [CH2]C(F)(F)F	407.8
C-H	NC(=O)COC(=O)N[CH]C(F)(F)F + [H] (hydrogen atom)	401.1
C-H	NC(=O)[CH]OC(=O)NCC(F)(F)F + [H] (hydrogen atom)	391.2
C-C	[CH2]NC(=O)OCC(N)=O + F[C](F)F	388.8
C-O	[CH2]C(N)=O + [O]C(=O)NCC(F)(F)F	361.3
C-C	N[C]=O + [CH2]OC(=O)NCC(F)(F)F	360.4